## Conformers, calculated (isolated molecules, atoms numbered as in the SMILES, hydrogens last, machine-learned potential, ±0.1 kcal/mol)

### CNC(=O)[C@H](N)[Si](C)(C)C

conformer: shape | relative energy (kcal/mol)
1: C1-N2-C3-O4 -5°; N2-C3-C5-N6 14°; C3-C5-N6-H16 79°; C3-C5-Si7-C8 47° | 0.00
2: C1-N2-C3-O4 2°; N2-C3-C5-N6 -3°; C3-C5-N6-H16 145°; C3-C5-Si7-C8 54°; hydrogen bond N2-H···N6 2.12 Å | 1.23
3: C1-N2-C3-O4 3°; N2-C3-C5-N6 -151°; C3-C5-N6-H16 -45°; C3-C5-Si7-C8 70° | 2.31
4: C1-N2-C3-O4 1°; N2-C3-C5-N6 15°; C3-C5-N6-H16 54°; C3-C5-Si7-C8 -59° | 3.66

### C=CC[C@](O)(C#N)OC(F)(F)F

1: C1-C2-C3-C4 104°; C2-C3-C4-O5 -56°; C3-C4-O5-H18 40°; C3-C4-O8-C9 -165°; C4-O8-C9-F10 79° | 0.00
2: C1-C2-C3-C4 116°; C2-C3-C4-O5 59°; C3-C4-O5-H18 -174°; C3-C4-O8-C9 165°; C4-O8-C9-F10 37° | 1.01
3: C1-C2-C3-C4 105°; C2-C3-C4-O5 -58°; C3-C4-O5-H18 40°; C3-C4-O8-C9 162°; C4-O8-C9-F10 -85° | 1.16
4: C1-C2-C3-C4 117°; C2-C3-C4-O5 177°; C3-C4-O5-H18 -176°; C3-C4-O8-C9 165°; C4-O8-C9-F10 158° | 1.24
5: C1-C2-C3-C4 -122°; C2-C3-C4-O5 -59°; C3-C4-O5-H18 -175°; C3-C4-O8-C9 165°; C4-O8-C9-F10 37° | 1.72

18
C=CC[C@](O)(C#N)OC(F)(F)F conformer 1, 0.00 kcal/mol
C -1.6332 1.7531 -1.4154
C -0.6983 0.8027 -1.4574
C 0.6022 0.9072 -0.7236
C 0.5778 0.0266 0.5297
O -0.4724 0.3162 1.3705
C 1.8298 0.2206 1.2968
N 2.8370 0.4307 1.8211
O 0.5303 -1.3172 0.0228
C 0.1832 -2.3180 0.8699
F -1.1332 -2.3778 1.0569
F 0.5646 -3.4539 0.3124
F 0.7586 -2.2091 2.0599
H -2.5703 1.6419 -1.9407
H -1.4710 2.6761 -0.8736
H -0.8792 -0.1100 -2.0102
H 1.4395 0.5888 -1.3423
H 0.7797 1.9297 -0.3934
H -1.2452 0.4926 0.8167

18
C=CC[C@](O)(C#N)OC(F)(F)F conformer 2, 1.01 kcal/mol
C 2.5711 1.6654 -0.1993
C 1.2836 1.6202 -0.5332
C 0.5952 0.3653 -0.9684
C -0.4981 -0.0627 0.0011
O -1.4214 0.9606 0.0884
C 0.0761 -0.3762 1.3348
N 0.5364 -0.5792 2.3749
O -1.0669 -1.2404 -0.5935
C -1.8609 -2.0461 0.1428
F -2.6475 -1.3577 0.9856
F -2.6298 -2.7269 -0.6823
F -1.1674 -2.9072 0.8755
H 3.1921 0.7799 -0.2273
H 3.0358 2.5891 0.1112
H 0.6774 2.5153 -0.4902
H 1.3023 -0.4567 -1.0623
H 0.0915 0.5014 -1.9262
H -2.0695 0.7555 0.7686

18
C=CC[C@](O)(C#N)OC(F)(F)F conformer 3, 1.16 kcal/mol
C 1.2523 -2.3647 -1.1026
C 0.8930 -1.6375 -0.0439
C 1.2197 -0.1831 0.0944
C -0.0291 0.6719 -0.1501
O -0.5883 0.4466 -1.3892
C 0.3314 2.1054 -0.0848
N 0.6875 3.2019 -0.0219
O -0.9263 0.3063 0.9087
C -1.9766 1.1083 1.2155
F -1.6172 2.0824 2.0464
F -2.8793 0.3602 1.8256
F -2.5311 1.6720 0.1519
H 1.8381 -1.9363 -1.9059
H 0.9871 -3.4087 -1.1816
H 0.3109 -2.0876 0.7497
H 1.5991 0.0493 1.0881
H 1.9619 0.1169 -0.6440
H -0.5333 -0.5034 -1.5563

18
C=CC[C@](O)(C#N)OC(F)(F)F conformer 4, 1.24 kcal/mol
C 2.3669 -1.3868 -0.5962
C 1.4842 -0.5061 -1.0605
C 0.0165 -0.7804 -1.1457
C -0.8297 0.1412 -0.2780
O -2.1551 -0.1743 -0.5101
C -0.5627 1.5650 -0.6130
N -0.3673 2.6562 -0.9390
O -0.4463 -0.1469 1.0719
C -0.7870 0.7059 2.0600
F -0.7677 0.0428 3.1977
F -2.0175 1.2194 1.8891
F 0.0491 1.7310 2.1567
H 2.0555 -2.3592 -0.2388
H 3.4217 -1.1582 -0.5660
H 1.8226 0.4617 -1.4124
H -0.3478 -0.6551 -2.1656
H -0.2151 -1.7938 -0.8209
H -2.7204 0.4376 -0.0293